Geometry and vibrations, calculated (gas phase, Å, at the energy minimum)

C#C/C(=N/O)N[C@@H](C(=O)C(C)(C)C)c1cc(/C(N)=N\O)c(F)nn1, C14H17FN6O3:

Frequencies (harmonic, cm-1): 21, 32, 35, 49, 52, 63, 70, 85, 107, 126, 142, 163, 184, 204, 214, 225, 241, 252, 257, 273, 278, 281, 298, 326, 336, 354, 362, 366, 371, 378, 388, 420, 426, 443, 464, 500, 539, 547, 564, 578, 593, 625, 640, 647, 663, 671, 682, 685, 690, 723, 746, 770, 795, 851, 864, 904, 948, 956, 958, 960, 966, 971, 988, 1046, 1049, 1117, 1129, 1158, 1170, 1214, 1237, 1250, 1255, 1268, 1299, 1306, 1326, 1340, 1370, 1398, 1399, 1403, 1407, 1430, 1440, 1458, 1484, 1485, 1490, 1493, 1510, 1511, 1528, 1585, 1649, 1650, 1673, 1706, 1744, 2181, 3032, 3038, 3042, 3047, 3102, 3110, 3118, 3133, 3139, 3146, 3228, 3459, 3547, 3561, 3654, 3849, 3855
Zero-point energy: 196.6 kcal/mol
Entropy at 298.15 K (vibrations below 60 cm^-1 counted as 60): 693.2 J/(mol K)
Rotational constants (GHz): 0.365, 0.149, 0.138

41
C#C/C(=N/O)N[C@@H](C(=O)C(C)(C)C)c1cc(/C(N)=N\O)c(F)nn1 C14H17FN6O3
C 3.52 -1.62 -2.17
C 3.39 -0.54 -1.65
C 3.14 0.72 -1.00
N 4.13 1.55 -0.94
O 3.69 2.71 -0.26
N 1.91 0.95 -0.47
C 0.78 0.10 -0.76
C 0.65 -1.19 0.10
O 0.15 -2.14 -0.46
C 1.07 -1.23 1.57
C 2.60 -1.30 1.68
C 0.54 -0.00 2.31
C 0.47 -2.50 2.19
C -0.51 0.88 -0.62
C -1.73 0.28 -0.97
C -2.88 1.02 -0.82
C -4.23 0.50 -1.13
N -5.19 0.61 -0.14
N -4.55 -0.11 -2.22
O -3.46 -0.27 -3.08
C -2.67 2.31 -0.33
F -3.73 3.10 -0.15
N -1.52 2.85 -0.02
N -0.42 2.12 -0.17
H 3.66 -2.56 -2.63
H 4.47 3.27 -0.29
H 1.70 1.90 -0.20
H 0.83 -0.28 -1.78
H 3.00 -2.12 1.08
H 3.07 -0.37 1.38
H 2.85 -1.49 2.72
H 0.96 0.92 1.92
H -0.55 0.06 2.26
H 0.82 -0.08 3.36
H -0.62 -2.50 2.10
H 0.74 -2.53 3.24
H 0.84 -3.39 1.70
H -1.76 -0.74 -1.34
H -5.21 1.51 0.31
H -6.10 0.33 -0.46
H -3.87 -0.68 -3.85

FC(F)(F)n1nnc(Br)n1, C2BrF3N4:

Frequencies (harmonic, cm-1): 10, 84, 133, 240, 282, 312, 422, 430, 486, 592, 612, 697, 732, 793, 994, 1048, 1162, 1215, 1235, 1274, 1303, 1351, 1413, 1457
Zero-point energy: 26.1 kcal/mol
Entropy at 298.15 K (vibrations below 60 cm^-1 counted as 60): 390.3 J/(mol K)
Rotational constants (GHz): 2.963, 0.418, 0.391

10
FC(F)(F)n1nnc(Br)n1 C2BrF3N4
F 0.24 0.09 -2.35
C -0.20 -0.74 -1.43
F -1.44 -1.09 -1.70
F 0.57 -1.81 -1.41
N -0.17 -0.10 -0.13
N -1.26 0.14 0.60
N -0.83 0.74 1.67
C 0.52 0.84 1.53
Br 1.60 1.62 2.80
N 0.97 0.32 0.41

COB(O)n1c(S)cnc1[Si](C)(C)C, C7H15BN2O2SSi:

Frequencies (harmonic, cm-1): 34, 50, 61, 80, 97, 106, 117, 125, 149, 166, 181, 186, 205, 209, 226, 237, 259, 274, 316, 334, 346, 419, 449, 581, 622, 649, 671, 687, 697, 700, 705, 707, 724, 776, 786, 866, 870, 872, 875, 949, 959, 974, 1110, 1123, 1164, 1192, 1217, 1248, 1262, 1282, 1285, 1295, 1333, 1404, 1424, 1444, 1453, 1458, 1462, 1467, 1471, 1481, 1510, 1510, 1531, 1550, 2658, 3031, 3032, 3032, 3051, 3105, 3106, 3115, 3130, 3131, 3143, 3145, 3150, 3255, 3692
Zero-point energy: 141.2 kcal/mol
Entropy at 298.15 K (vibrations below 60 cm^-1 counted as 60): 571.8 J/(mol K)
Rotational constants (GHz): 0.745, 0.433, 0.302

29
COB(O)n1c(S)cnc1[Si](C)(C)C C7H15BN2O2SSi
C -2.17 0.53 2.29
O -1.28 0.48 1.19
B -0.75 1.63 0.70
O -1.12 2.82 1.23
N 0.21 1.48 -0.39
C 0.80 2.48 -1.16
S 0.54 4.20 -0.99
C 1.67 1.86 -2.01
N 1.64 0.51 -1.81
C 0.76 0.28 -0.85
Si 0.48 -1.51 -0.30
C 1.67 -2.49 -1.35
C -1.26 -2.08 -0.68
C 0.94 -1.76 1.49
H -1.68 0.93 3.17
H -3.04 1.15 2.06
H -2.50 -0.49 2.48
H -0.68 3.57 0.81
H -0.59 4.30 -1.71
H 2.30 2.32 -2.75
H 1.57 -3.56 -1.13
H 1.47 -2.34 -2.41
H 2.70 -2.19 -1.16
H -1.47 -1.97 -1.74
H -1.36 -3.13 -0.43
H -2.00 -1.51 -0.12
H 1.95 -1.42 1.68
H 0.27 -1.24 2.17
H 0.90 -2.83 1.73